# Calculated proton affinities (gas phase, 298.15 K, ±3 kJ/mol)

## OCCc1cc(-c2cccs2)n[nH]1

ion formed	atom	proton affinity (kJ/mol)
OCCc1cc(-c2cccs2)[nH+][nH]1	N	954.0
[OH2+]CCc1cc(-c2cccs2)n[nH]1	O	796.7

## O=S(=O)(Nc1ncnc(Cc2ccccc2)n1)C1NCCCS1

ion formed	atom	proton affinity (kJ/mol)
O=S(=O)(Nc1ncnc(Cc2ccccc2)[nH+]1)C1NCCCS1	N	939.6
O=S(=O)(Nc1nc[nH+]c(Cc2ccccc2)n1)C1NCCCS1	N	933.5
O=S(=O)(Nc1ncnc(Cc2ccccc2)n1)C1[NH2+]CCCS1	N	931.2
O=S(=O)(Nc1nc(Cc2ccccc2)nc[nH+]1)C1NCCCS1	N	924.8

## O=C(Cc1cccs1)ON=Cc1ccncc1

ion formed	atom	proton affinity (kJ/mol)
O=C(Cc1cccs1)ON=Cc1cc[nH+]cc1	N	936.1
O=C(Cc1cccs1)O[NH+]=Cc1ccncc1	N	879.8
[OH+]=C(Cc1cccs1)ON=Cc1ccncc1	O	859.9
O=C(Cc1cccs1)[OH+]N=Cc1ccncc1	O	769.5

## Cc1cnc(S)nc1

ion formed	atom	proton affinity (kJ/mol)
Cc1cnc(S)[nH+]c1	N	905.7
Cc1cnc([SH2+])nc1	S	780.1